Calculated conformers (gas phase, atoms numbered as in the SMILES, hydrogens last, ±0.1 kcal/mol)

C=C[C@H](N/C=C\C(C)=O)C1CC1

| conformer | shape | energy above the lowest (kcal/mol) |
| --- | --- | --- |
| 1 | C1-C2-C3-N4 1°; C2-C3-N4-C5 87°; C3-N4-C5-C6 -171°; C5-C6-C7-C8 178°; C2-C3-C10-C11 -155°; hydrogen bond N4-H···O9 1.89 Å | 0.00 |
| 2 | C1-C2-C3-N4 -123°; C2-C3-N4-C5 47°; C3-N4-C5-C6 172°; C5-C6-C7-C8 -178°; C2-C3-C10-C11 -158°; hydrogen bond N4-H···O9 1.90 Å | 0.02 |
| 3 | C1-C2-C3-N4 -123°; C2-C3-N4-C5 136°; C3-N4-C5-C6 174°; C5-C6-C7-C8 179°; C2-C3-C10-C11 87°; hydrogen bond N4-H···O9 1.85 Å | 0.67 |
| 4 | C1-C2-C3-N4 124°; C2-C3-N4-C5 -40°; C3-N4-C5-C6 -171°; C5-C6-C7-C8 178°; C2-C3-C10-C11 84°; hydrogen bond N4-H···O9 1.85 Å | 0.71 |

C[C@H](Oc1ccc(Br)cc1S(C)(=O)=O)O[C@@H]1C[C@H]2CCC[C@H]2CS1

| conformer | shape | energy above the lowest (kcal/mol) |
| --- | --- | --- |
| 1 | C1-C2-O3-C4 105°; C2-O3-C4-C5 -28°; C9-C10-S11-C12 -120°; C1-C2-O15-C16 -173°; C2-O15-C16-C17 -169°; O15 on C16 axial; C19 on C18 equatorial; C21 on C22 axial | 0.00 |
| 2 | C1-C2-O3-C4 -178°; C2-O3-C4-C5 -63°; C9-C10-S11-C12 -120°; C1-C2-O15-C16 -130°; C2-O15-C16-C17 -163°; O15 on C16 axial; C19 on C18 equatorial; C21 on C22 axial | 3.22 |
| 3 | C1-C2-O3-C4 171°; C2-O3-C4-C5 -8°; C9-C10-S11-C12 -128°; C1-C2-O15-C16 34°; C2-O15-C16-C17 171° | 4.09 |
| 4 | C1-C2-O3-C4 69°; C2-O3-C4-C5 -83°; C9-C10-S11-C12 -117°; C1-C2-O15-C16 -153°; C2-O15-C16-C17 -155°; O15 on C16 equatorial; C19 on C18 axial; C21 on C22 equatorial | 4.64 |
| 5 | C1-C2-O3-C4 176°; C2-O3-C4-C5 -53°; C9-C10-S11-C12 116°; C1-C2-O15-C16 -128°; C2-O15-C16-C17 -166° | 5.01 |

CC(=O)c1ccc(CC#N)[nH]1

| conformer | shape | energy above the lowest (kcal/mol) |
| --- | --- | --- |
| 1 | C1-C2-C4-C5 2°; C6-C7-C8-C9 -149° | 0.00 |
| 2 | C1-C2-C4-C5 -1°; C6-C7-C8-C9 -2° | 0.09 |
| 3 | C1-C2-C4-C5 180°; C6-C7-C8-C9 -178° | 3.36 |

19
CC(=O)c1ccc(CC#N)[nH]1 conformer 1, 0.00 kcal/mol
C 2.081 -2.575 0.005
C 0.913 -1.845 -0.599
O 0.262 -2.307 -1.521
C 0.553 -0.548 -0.031
C 1.094 0.226 0.979
C 0.292 1.383 1.097
C -0.713 1.280 0.154
C -1.798 2.252 -0.190
C -3.016 1.578 -0.643
N -3.948 1.014 -1.028
N -0.541 0.115 -0.521
H 2.361 -3.396 -0.646
H 1.792 -2.971 0.979
H 2.929 -1.908 0.155
H 1.963 -0.019 1.564
H 0.425 2.201 1.783
H -1.478 2.931 -0.983
H -2.034 2.860 0.682
H -1.135 -0.272 -1.236

19
CC(=O)c1ccc(CC#N)[nH]1 conformer 2, 0.09 kcal/mol
C -2.773 1.845 0.648
C -1.375 1.844 0.096
O -0.854 2.846 -0.368
C -0.636 0.585 0.112
C -0.932 -0.686 0.565
C 0.198 -1.498 0.309
C 1.147 -0.697 -0.291
C 2.524 -1.014 -0.783
C 2.876 -2.407 -0.518
N 3.146 -3.510 -0.305
N 0.633 0.556 -0.405
H -3.132 2.867 0.706
H -2.799 1.382 1.633
H -3.425 1.268 -0.007
H -1.854 -0.992 1.027
H 0.319 -2.544 0.532
H 3.266 -0.377 -0.300
H 2.601 -0.844 -1.859
H 1.069 1.375 -0.793

19
CC(=O)c1ccc(CC#N)[nH]1 conformer 3, 3.36 kcal/mol
C -0.453 -2.538 1.229
C 0.222 -2.306 -0.101
O 0.641 -3.227 -0.776
C 0.358 -0.921 -0.558
C 0.931 -0.432 -1.716
C 0.812 0.973 -1.690
C 0.168 1.309 -0.515
C -0.221 2.658 0.016
C -0.851 2.543 1.330
N -1.344 2.367 2.360
N -0.102 0.160 0.160
H 0.080 -2.021 2.028
H -1.478 -2.163 1.209
H -0.465 -3.603 1.436
H 1.379 -1.043 -2.479
H 1.154 1.669 -2.437
H 0.654 3.302 0.107
H -0.921 3.152 -0.659
H -0.564 0.121 1.053

Cc1nnc(CCO)cc1N

| conformer | shape | energy above the lowest (kcal/mol) |
| --- | --- | --- |
| 1 | N4-C5-C6-C7 -21°; C5-C6-C7-O8 68°; C6-C7-O8-H19 -61°; C9-C10-N11-H21 20°; hydrogen bond O8-H···N4 2.04 Å | 0.00 |
| 2 | N4-C5-C6-C7 27°; C5-C6-C7-O8 -68°; C6-C7-O8-H19 59°; C9-C10-N11-H21 159°; hydrogen bond O8-H···N4 2.02 Å | 0.00 |
| 3 | N4-C5-C6-C7 -80°; C5-C6-C7-O8 -63°; C6-C7-O8-H19 71°; C9-C10-N11-H21 159° | 2.49 |
| 4 | N4-C5-C6-C7 -97°; C5-C6-C7-O8 -67°; C6-C7-O8-H19 174°; C9-C10-N11-H21 -157° | 2.80 |
| 5 | N4-C5-C6-C7 -83°; C5-C6-C7-O8 -178°; C6-C7-O8-H19 -69°; C9-C10-N11-H21 20° | 3.39 |

C#C[C@H]1C[C@H]1/C=C/[Si](C)(C)C

| conformer | shape | energy above the lowest (kcal/mol) |
| --- | --- | --- |
| 1 | C4-C5-C6-C7 -143°; C6-C7-Si8-C9 -117° | 0.00 |
| 2 | C4-C5-C6-C7 -14°; C6-C7-Si8-C9 3° | 1.42 |

C#C[C@H]1C[C@@H]1/C=C\[Si](C)(C)C

| conformer | shape | energy above the lowest (kcal/mol) |
| --- | --- | --- |
| 1 | C4-C5-C6-C7 154°; C6-C7-Si8-C9 58° | 0.00 |
| 2 | C4-C5-C6-C7 -155°; C6-C7-Si8-C9 79° | 1.64 |
| 3 | C4-C5-C6-C7 49°; C6-C7-Si8-C9 -94° | 2.69 |
| 4 | C4-C5-C6-C7 78°; C6-C7-Si8-C9 38° | 2.69 |